Molecules relaxed and distorted: calculated positions (Å); atoms in the order of the SMILES, hydrogens last

# C=C/C=C(\O)CCC

Relaxed:
Positions:
C1 -0.005 -2.865 2.166
C2 0.582 -1.776 1.650
C3 -0.142 -0.641 1.114
C4 0.410 0.448 0.549
O5 1.753 0.633 0.387
C6 -0.361 1.599 -0.001
C7 -0.160 1.781 -1.509
C8 -0.653 0.587 -2.312
H9 0.578 -3.687 2.554
H10 -1.082 -2.949 2.208
H11 1.668 -1.755 1.640
H12 -1.221 -0.669 1.171
H13 2.226 -0.132 0.724
H14 -1.418 1.446 0.219
H15 -0.040 2.507 0.517
H16 -0.692 2.682 -1.820
H17 0.898 1.952 -1.707
H18 -0.521 0.752 -3.381
H19 -1.713 0.404 -2.128
H20 -0.110 -0.318 -2.041

4.729 eV higher:
Positions:
C1 0.049 -2.813 2.104
C2 0.568 -1.707 1.681
C3 -0.029 -0.734 1.089
C4 0.500 0.509 0.517
O5 1.682 0.688 0.308
C6 -0.439 1.542 0.013
C7 -0.343 1.843 -1.461
C8 -0.681 0.575 -2.294
H9 0.593 -3.579 2.541
H10 -1.051 -2.890 2.127
H11 1.744 -1.837 1.692
H12 -1.182 -0.772 1.159
H13 2.192 -0.100 0.663
H14 -1.303 1.332 0.306
H15 0.041 2.399 0.398
H16 -0.748 2.754 -1.794
H17 1.015 1.913 -1.695
H18 -0.483 0.577 -3.195
H19 -1.758 0.425 -2.178
H20 -0.262 -0.234 -1.995

# C=C(C)[C@H]1CC[C@@H]1C1CC1

Relaxed:
Positions:
C1 -1.127 2.385 1.517
C2 -1.075 1.106 1.136
C3 -1.279 -0.017 2.111
C4 -0.824 0.694 -0.277
C5 -0.492 1.725 -1.374
C6 0.438 0.672 -2.013
C7 0.502 -0.041 -0.644
C8 0.561 -1.535 -0.616
C9 1.885 -2.219 -0.811
C10 1.210 -2.256 0.532
H11 -1.313 2.650 2.549
H12 -0.995 3.194 0.813
H13 -0.407 -0.673 2.138
H14 -2.126 -0.635 1.806
H15 -1.466 0.358 3.115
H16 -1.651 0.060 -0.619
H17 -1.314 2.117 -1.968
H18 0.087 2.553 -0.967
H19 -0.097 0.056 -2.736
H20 1.373 1.010 -2.454
H21 1.317 0.379 -0.046
H22 -0.294 -2.028 -1.066
H23 1.912 -3.129 -1.391
H24 2.756 -1.588 -0.915
H25 1.637 -1.650 1.318
H26 0.782 -3.190 0.860

6.223 eV higher:
Positions:
C1 -1.059 2.349 1.724
C2 -1.155 1.048 1.102
C3 -1.236 -0.010 2.096
C4 -0.818 0.758 -0.443
C5 -0.488 1.805 -1.440
C6 0.452 0.656 -1.921
C7 0.537 -0.049 -0.627
C8 0.742 -1.521 -0.732
C9 1.783 -2.305 -0.841
C10 1.243 -2.231 0.597
H11 -1.370 2.657 2.612
H12 -0.975 3.207 0.722
H13 -0.563 -0.675 2.058
H14 -2.245 -0.636 1.776
H15 -1.372 0.478 3.189
H16 -1.624 0.133 -0.693
H17 -1.281 2.160 -1.977
H18 0.121 2.525 -0.847
H19 -0.108 0.156 -2.792
H20 1.351 1.023 -2.504
H21 1.352 0.294 -0.056
H22 -0.206 -1.920 -1.133
H23 1.894 -3.067 -1.424
H24 2.811 -1.495 -1.042
H25 1.677 -1.707 1.302
H26 0.686 -3.209 0.724